# Computed interaction energies of C[C@@H]1C=CCC1 and S, C···S (gas phase, molecules kept rigid in the shapes that they have in contact, zero with the same shapes far apart, ±0.004 eV)

{"distance_angstrom": 3.44, "interaction_energy_ev": -0.067}
{"distance_angstrom": 3.64, "interaction_energy_ev": -0.114}
{"distance_angstrom": 3.84, "interaction_energy_ev": -0.125}
{"distance_angstrom": 4.04, "interaction_energy_ev": -0.119}
{"distance_angstrom": 4.24, "interaction_energy_ev": -0.106}
{"distance_angstrom": 4.54, "interaction_energy_ev": -0.082}
{"distance_angstrom": 4.84, "interaction_energy_ev": -0.061}
{"distance_angstrom": 5.34, "interaction_energy_ev": -0.036}
{"distance_angstrom": 5.84, "interaction_energy_ev": -0.021}
{"distance_angstrom": 6.84, "interaction_energy_ev": -0.008}
{"distance_angstrom": 7.84, "interaction_energy_ev": -0.004}
{"distance_angstrom": 9.84, "interaction_energy_ev": -0.001}